**Conformers (calculated, gas phase, atoms numbered as in the SMILES, hydrogens last, ±0.4 kJ/mol)**

**O[C@@H](C1CCNCC1)[C@@H]1C[C@H]2CCC[C@@H]2CS1**

conformer	shape	energy above the lowest (kJ/mol)
1	H18-O1-C2-C3 -169°; O1-C2-C3-C4 64°; O1-C2-C9-C10 -174°	0.00
2	H18-O1-C2-C3 -77°; O1-C2-C3-C4 -60°; O1-C2-C9-C10 58°	1.69
3	H18-O1-C2-C3 -80°; O1-C2-C3-C4 -59°; O1-C2-C9-C10 58°	4.61
4	H18-O1-C2-C3 -176°; O1-C2-C3-C4 175°; O1-C2-C9-C10 67°	9.32

**C[C@@H]([C@@H]1C[C@@H]2CNC[C@@H]21)[C@]1(N)CCN(C)[C@H]1C#Cc1nc(N)no1**

conformer	shape	energy above the lowest (kJ/mol)
1	C1-C2-C3-C4 -46°; C1-C2-C10-N11 -49°; C2-C10-N11-H39 61°; N20-C21-N22-H49 -162°	0.00
2	C1-C2-C3-C4 -44°; C1-C2-C10-N11 -171°; C2-C10-N11-H39 -177°; N20-C21-N22-H49 161°	11.25
3	C1-C2-C3-C4 -52°; C1-C2-C10-N11 -54°; C2-C10-N11-H39 62°; N20-C21-N22-H49 -162°	12.10
4	C1-C2-C3-C4 -52°; C1-C2-C10-N11 -54°; C2-C10-N11-H39 61°; N20-C21-N22-H49 27°	12.29
5	C1-C2-C3-C4 -53°; C1-C2-C10-N11 -179°; C2-C10-N11-H39 -175°; N20-C21-N22-H49 -161°	14.56

**C[C@@H]([C@@H]1C[C@H]2CNC[C@H]21)[C@]1(N)CCN(C)[C@@H]1C#Cc1nc(N)no1**

conformer	shape	energy above the lowest (kJ/mol)
1	C1-C2-C3-C4 -61°; C1-C2-C10-N11 -70°; C2-C10-N11-H39 172°; N20-C21-N22-H49 28°	0.00
2	C1-C2-C3-C4 -62°; C1-C2-C10-N11 -66°; C2-C10-N11-H39 -73°; N20-C21-N22-H49 -161°	0.98
3	C1-C2-C3-C4 42°; C1-C2-C10-N11 -63°; C2-C10-N11-H39 -67°; N20-C21-N22-H49 162°	1.76
4	C1-C2-C3-C4 42°; C1-C2-C10-N11 -70°; C2-C10-N11-H39 173°; N20-C21-N22-H49 162°	3.28
5	C1-C2-C3-C4 40°; C1-C2-C10-N11 54°; C2-C10-N11-H39 178°; N20-C21-N22-H49 -162°	9.86